Electron affinities of radicals, computed (gas phase, 298.15 K, machine-learned potential, ±2 kJ/mol)

radical: anion | electron affinity (kJ/mol)
CSc1cc(C)cc(C[O])n1: CSc1cc(C)cc(C[O-])n1 | 216
[S]c1nccc(C2CC2)n1: [S-]c1nccc(C2CC2)n1 | 264
[CH2]C(=O)c1ccc2ccc(F)nc2c1: [CH2-]C(=O)c1ccc2ccc(F)nc2c1 | 223
COC[N]C(=O)CC=O: COC[N-]C(=O)CC=O | 321
COCNC(=O)[CH]C=O: COCNC(=O)[CH-]C=O | 303
COC1=CC(C#N)=N[N]1: COc1cc(C#N)n[n-]1 | 325
COc1cccc(SCC2CC[N]C2)c1: COc1cccc(SCC2CC[N-]C2)c1 | 96